Geometry (computed, gas phase, Å, at the energy minimum):

NC(=O)[C@H]1O[C@@H]1C(F)(F)F, C4H4F3NO2:

Rotational constants (GHz): 2.860, 0.752, 0.699

14
NC(=O)[C@H]1O[C@@H]1C(F)(F)F C4H4F3NO2
N -1.3518 0.6225 1.8654
C -1.0552 -0.5678 1.2949
O -1.1207 -1.6449 1.8480
C -0.5661 -0.4710 -0.1237
O -0.6302 0.8180 -0.7486
C 0.6426 0.2996 -0.4143
C 1.5135 -0.0676 -1.5848
F 0.8446 -0.7330 -2.5206
F 2.5276 -0.8303 -1.1717
F 2.0299 1.0257 -2.1485
H -1.4400 1.4382 1.2866
H -1.7467 0.6174 2.7878
H -0.8207 -1.3108 -0.7547
H 1.1730 0.8039 0.3844

CN(C)c1cc(N)oc1CC(=O)O, C8H12N2O3:

Rotational constants (GHz): 0.979, 0.668, 0.451

25
CN(C)c1cc(N)oc1CC(=O)O C8H12N2O3
C -1.7810 -0.0439 1.6624
N -0.5713 0.5658 1.1077
C -0.6506 2.0249 1.1589
C -0.2936 0.0918 -0.2065
C -0.8879 0.4908 -1.4598
C -0.2713 -0.2750 -2.3951
N -0.4324 -0.4376 -3.7595
O 0.6392 -1.1022 -1.8319
C 0.6255 -0.8646 -0.4768
C 1.5577 -1.6716 0.3574
C 2.5326 -0.8612 1.2063
O 3.7088 -1.1029 1.2373
O 1.9940 0.1038 1.9556
H -1.8999 0.2792 2.6952
H -1.6826 -1.1262 1.6387
H -2.6749 0.2405 1.0964
H -1.4940 2.4127 0.5774
H -0.7723 2.3345 2.1952
H 0.2726 2.4483 0.7706
H -1.6455 1.2336 -1.6344
H 0.4318 -0.6689 -4.2251
H -0.8759 0.3541 -4.1950
H 0.9981 -2.3145 1.0425
H 2.1475 -2.3152 -0.2882
H 1.0255 0.2038 1.7707

Cc1ccc(C=O)o1, C6H6O2:

Rotational constants (GHz): 6.360, 1.322, 1.102

14
Cc1ccc(C=O)o1 C6H6O2
C -0.7759 -2.1047 0.6913
C -0.5185 -0.7163 0.2443
C -1.3369 0.3225 -0.0892
C -0.4912 1.4064 -0.4521
C 0.7859 0.9523 -0.3130
C 2.0871 1.5623 -0.5293
O 2.2346 2.7035 -0.9118
O 0.7787 -0.3483 0.1136
H -0.3237 -2.2895 1.6645
H -0.3597 -2.8210 -0.0157
H -1.8469 -2.2709 0.7664
H -2.4122 0.3048 -0.0749
H -0.7677 2.3944 -0.7739
H 2.9463 0.9044 -0.3202

O=C(Cc1ccc(Cl)cc1)Oc1ccccc1, C14H11ClO2:

Rotational constants (GHz): 0.842, 0.194, 0.175

28
O=C(Cc1ccc(Cl)cc1)Oc1ccccc1 C14H11ClO2
O 2.1834 0.7173 0.2430
C 1.2843 0.7821 -0.5458
C 0.5813 2.0461 -0.9750
C -0.6917 2.1926 -0.1770
C -0.6619 2.7763 1.0882
C -1.8149 2.8679 1.8584
C -3.0061 2.3659 1.3523
Cl -4.4481 2.4711 2.3046
C -3.0605 1.7793 0.0955
C -1.8987 1.6941 -0.6619
O 0.7129 -0.2948 -1.1483
C 1.1179 -1.5575 -0.7155
C 0.8567 -1.9654 0.5830
C 1.2090 -3.2544 0.9623
C 1.8080 -4.1175 0.0495
C 2.0560 -3.6897 -1.2493
C 1.7121 -2.3990 -1.6392
H 0.3582 1.9927 -2.0386
H 1.2552 2.8770 -0.7840
H 0.2721 3.1574 1.4795
H -1.7941 3.3214 2.8380
H -3.9974 1.3954 -0.2796
H -1.9317 1.2281 -1.6374
H 0.3930 -1.2818 1.2791
H 1.0134 -3.5842 1.9725
H 2.0782 -5.1192 0.3503
H 2.5185 -4.3573 -1.9618
H 1.8951 -2.0440 -2.6428

CO[C@H]1C[C@@H](CN)[C@](Br)(C=O)C1, C8H14BrNO2:

Rotational constants (GHz): 0.896, 0.539, 0.480

26
CO[C@H]1C[C@@H](CN)[C@](Br)(C=O)C1 C8H14BrNO2
C 3.3688 -1.5541 0.0834
O 2.5898 -0.3912 -0.0804
C 1.3769 -0.4454 0.6427
C 0.7733 0.9630 0.6691
C -0.7107 0.7781 0.3728
C -1.4484 2.0187 -0.0778
N -2.8239 1.6665 -0.4227
C -0.7405 -0.4045 -0.6083
Br -0.1934 0.1455 -2.4069
C -2.1244 -1.0288 -0.7187
O -2.6113 -1.6097 0.2199
C 0.3045 -1.3469 -0.0103
H 3.6139 -1.7147 1.1380
H 2.8592 -2.4442 -0.2952
H 4.2855 -1.4080 -0.4802
H 1.5926 -0.8050 1.6551
H 1.2446 1.5374 -0.1299
H 0.9523 1.4784 1.6108
H -1.2086 0.3806 1.2670
H -1.3688 2.7812 0.7051
H -0.9664 2.4150 -0.9710
H -3.3594 1.4519 0.4089
H -3.2883 2.4340 -0.8870
H -2.6361 -0.9345 -1.6852
H -0.2075 -1.9392 0.7503
H 0.7262 -2.0241 -0.7495

C=CCCCCCSC, C8H16S:

Rotational constants (GHz): 5.242, 0.332, 0.326

25
C=CCCCCCSC C8H16S
C -2.6526 3.1790 -2.3327
C -1.4318 2.7453 -2.0229
C -1.0288 2.2306 -0.6777
C -0.5730 0.7737 -0.7248
C -0.1338 0.2514 0.6353
C 0.3066 -1.2059 0.5884
C 0.7425 -1.7187 1.9517
S 1.2091 -3.4623 1.9880
C 2.7445 -3.3913 1.0509
H -3.4432 3.1982 -1.5937
H -2.8929 3.5269 -3.3269
H -0.6649 2.7378 -2.7914
H -1.8660 2.3317 0.0165
H -0.2109 2.8406 -0.2824
H -1.3889 0.1561 -1.1085
H 0.2518 0.6742 -1.4362
H -0.9575 0.3588 1.3473
H 0.6849 0.8703 1.0147
H -0.5096 -1.8298 0.2185
H 1.1280 -1.3095 -0.1245
H 1.5749 -1.1286 2.3412
H -0.0771 -1.6323 2.6666
H 3.4465 -2.7034 1.5191
H 2.5728 -3.1007 0.0174
H 3.1694 -4.3920 1.0660